Effects of one substituent, computed (isolated molecules, 298.15 K, ±0.02 eV)

Bond dissociation enthalpy:

substituent,molecule,product,bond dissociation enthalpy (eV)
2-furyl,C=CCOC(=N)Cc1ccco1,C=CCOC(=N)[CH]c1ccco1 + [H],3.524
4-aminophenyl,C=CCOC(=N)Cc1ccc(N)cc1,C=CCOC(=N)[CH]c1ccc(N)cc1 + [H],3.730
trifluoromethoxy,C=CCOC(=N)COC(F)(F)F,C=CCOC(=N)[CH]OC(F)(F)F + [H],4.037
bromo,C=CCOC(=N)CBr,C=CCOC(=N)[CH]Br + [H],4.027
trifluoromethyl,C=CCOC(=N)CC(F)(F)F,C=CCOC(=N)[CH]C(F)(F)F + [H],4.225
isopropyl,C=CCOC(=N)CC(C)C,C=CCOC(=N)[CH]C(C)C + [H],4.037
H,C=CCOC(C)=N,[CH2]C(=N)OCC=C + [H],4.177

substituent,molecule,product,bond dissociation enthalpy (eV)
chloromethyl,COC(=S)CCCl,[CH2]OC(=S)CCCl + [H],4.322
vinyl,C=CCC(=S)OC,[CH2]OC(=S)CC=C + [H],4.315
phenoxy,COC(=S)COc1ccccc1,[CH2]OC(=S)COc1ccccc1 + [H],4.325
phenyl,COC(=S)Cc1ccccc1,[CH2]OC(=S)Cc1ccccc1 + [H],4.314
dimethylphosphino,COC(=S)CP(C)C,[CH2]OC(=S)CP(C)C + [H],4.303
acetoxy,COC(=S)COC(C)=O,[CH2]OC(=S)COC(C)=O + [H],4.327
hydroxymethyl,COC(=S)CCO,[CH2]OC(=S)CCO + [H],4.321
4-(trifluoromethyl)phenyl,COC(=S)Cc1ccc(C(F)(F)F)cc1,[CH2]OC(=S)Cc1ccc(C(F)(F)F)cc1 + [H],4.321
ethyl,CCCC(=S)OC,[CH2]OC(=S)CCC + [H],4.309
acetyl,COC(=S)CC(C)=O,[CH2]OC(=S)CC(C)=O + [H],4.320
acetamido,COC(=S)CNC(C)=O,[CH2]OC(=S)CNC(C)=O + [H],4.327
methylthio,COC(=S)CSC,[CH2]OC(=S)CSC + [H],4.310
methoxy,COCC(=S)OC,[CH2]OC(=S)COC + [H],4.312
difluoromethyl,COC(=S)CC(F)F,[CH2]OC(=S)CC(F)F + [H],4.326
4-methoxyphenyl,COC(=S)Cc1ccc(OC)cc1,[CH2]OC(=S)Cc1ccc(OC)cc1 + [H],4.312
4-fluorophenyl,COC(=S)Cc1ccc(F)cc1,[CH2]OC(=S)Cc1ccc(F)cc1 + [H],4.315
oxiranyl,COC(=S)CC1CO1,[CH2]OC(=S)CC1CO1 + [H],4.316
mercapto,COC(=S)CS,[CH2]OC(=S)CS + [H],4.315
cyclobutyl,COC(=S)CC1CCC1,[CH2]OC(=S)CC1CCC1 + [H],4.305
methoxymethyl,COCCC(=S)OC,[CH2]OC(=S)CCOC + [H],4.312
amino,COC(=S)CN,[CH2]OC(=S)CN + [H],4.307
isopropenyl,C=C(C)CC(=S)OC,[CH2]OC(=S)CC(=C)C + [H],4.305
2-furyl,COC(=S)Cc1ccco1,[CH2]OC(=S)Cc1ccco1 + [H],4.314
formyl,COC(=S)CC=O,[CH2]OC(=S)CC=O + [H],4.324
2-oxopropyl,COC(=S)CCC(C)=O,[CH2]OC(=S)CCC(C)=O + [H],4.320
2-hydroxyethyl,COC(=S)CCCO,[CH2]OC(=S)CCCO + [H],4.285
nitro,COC(=S)C[N+](=O)[O-],[CH2]OC(=S)C[N+](=O)[O-] + [H],4.327
silyl,COC(=S)C[SiH3],[CH2]OC(=S)C[SiH3] + [H],4.316
methylsulfonyl,COC(=S)CS(C)(=O)=O,[CH2]OC(=S)CS(C)(=O)=O + [H],4.322
4-pyridyl,COC(=S)Cc1ccncc1,[CH2]OC(=S)Cc1ccncc1 + [H],4.320
methyl,CCC(=S)OC,[CH2]OC(=S)CC + [H],4.308
4-aminophenyl,COC(=S)Cc1ccc(N)cc1,[CH2]OC(=S)Cc1ccc(N)cc1 + [H],4.309
trifluoromethoxy,COC(=S)COC(F)(F)F,[CH2]OC(=S)COC(F)(F)F + [H],4.333
carboxymethyl,COC(=S)CCC(=O)O,[CH2]OC(=S)CCC(=O)O + [H],4.315
trimethylsilyl,COC(=S)C[Si](C)(C)C,[CH2]OC(=S)C[Si](C)(C)C + [H],4.307
trifluoromethyl,COC(=S)CC(F)(F)F,[CH2]OC(=S)CC(F)(F)F + [H],4.319
chloro,COC(=S)CCl,[CH2]OC(=S)CCl + [H],4.313
fluoro,COC(=S)CF,[CH2]OC(=S)CF + [H],4.327
methoxycarbonyl,COC(=O)CC(=S)OC,[CH2]OC(=S)CC(=O)OC + [H],4.321
cyanomethyl,COC(=S)CCC#N,[CH2]OC(=S)CCC#N + [H],4.328

Deprotonation enthalpy:

substituent,molecule,product,deprotonation enthalpy (eV)
phenyl,O=C(Nc1ccccc1)Nc1ccco1,O=C([N-]c1ccco1)Nc1ccccc1,14.564
hydroxy,O=C(NO)Nc1ccco1,O=C([N-]c1ccco1)NO,14.549
propargyl,C#CCNC(=O)Nc1ccco1,C#CCNC(=O)[N-]c1ccco1,14.775
cyclopropyl,O=C(Nc1ccco1)NC1CC1,O=C([N-]c1ccco1)NC1CC1,14.940
H,NC(=O)Nc1ccco1,NC(=O)[N-]c1ccco1,14.895
methylsulfonyl,CS(=O)(=O)NC(=O)Nc1ccco1,CS(=O)(=O)NC(=O)[N-]c1ccco1,14.328
2-furyl,O=C(Nc1ccco1)Nc1ccco1,O=C([N-]c1ccco1)Nc1ccco1,14.533
mercapto,O=C(NS)Nc1ccco1,O=C([N-]c1ccco1)NS,14.732
2-thienyl,O=C(Nc1ccco1)Nc1cccs1,O=C([N-]c1ccco1)Nc1cccs1,14.421
carboxy,O=C(O)NC(=O)Nc1ccco1,O=C(O)NC(=O)[N-]c1ccco1,14.036